Calculated electron affinities of radicals (gas phase, 298.15 K, ±0.5 kcal/mol)

radical: anion, electron affinity (kcal/mol)
CC([CH]C(N)=O)CC=O: CC([CH-]C(N)=O)CC=O, 42.6
CC([CH]C#N)C[N+](=O)[O-]: CC([CH-]C#N)C[N+](=O)[O-], 48.5
CC([CH]C=O)CC(N)=O: CC([CH-]C=O)CC(N)=O, 57.3
CC(CC=O)CC([NH])=O: CC(CC=O)CC([NH-])=O, 72.7